Bonds broken and formed, computed (gas phase, 298.15 K, bond dissociation enthalpies in kcal/mol, ±0.5 kcal/mol):

CS(=O)C1C=CCC=C1 + C (methane) -> CC1C=CC(S(C)=O)C=C1 + [H][H] (hydrogen): ΔH 11.2 kcal/mol
  broken: C-H in CS(=O)C1C=CCC=C1 73.8, C-H in C (methane) 104.7
  formed: C-C in CC1C=CC(S(C)=O)C=C1 63.2, H-H in [H][H] (hydrogen) 104.1